Calculated positions (bohr) and forces (hartree/bohr, ±0.00018), distorted molecules. Atoms in the order of the SMILES, hydrogens last

## C=C[C@@H](CC)OC/C=C\B(O)O

Energy above the relaxed shape: 0.0470 hartree

C1: at (-0.660, -4.684, 3.763); force (0.0168, 0.0776, -0.0264)
C2: at (0.249, -2.451, 2.769); force (-0.0086, -0.0376, 0.0107)
C3: at (-1.248, -0.053, 2.463); force (-0.0227, -0.0021, 0.0535)
C4: at (-0.333, 2.132, 4.185); force (0.0222, -0.0306, 0.0351)
C5: at (2.501, 2.873, 3.754); force (-0.0533, 0.0194, -0.0391)
O6: at (-1.223, 0.780, 0.013); force (-0.0014, 0.0320, -0.0291)
C7: at (-2.540, -0.780, -1.717); force (0.0349, -0.0407, -0.0048)
C8: at (-2.741, 0.354, -4.302); force (0.0938, 0.0183, -0.0178)
C9: at (-0.533, 0.956, -5.779); force (-0.0733, -0.0303, 0.0662)
B10: at (2.234, 0.256, -5.127); force (0.0146, -0.0050, 0.0414)
O11: at (3.899, -0.291, -6.985); force (0.0169, -0.0027, 0.0192)
O12: at (3.173, 0.064, -2.666); force (-0.0563, 0.0317, 0.0166)
H13: at (0.516, -6.224, 3.872); force (0.0244, -0.0346, 0.0027)
H14: at (-2.486, -4.803, 4.510); force (-0.0254, -0.0017, 0.0084)
H15: at (2.170, -2.417, 1.993); force (-0.0064, -0.0003, 0.0033)
H16: at (-3.254, -0.381, 3.171); force (0.0171, -0.0023, -0.0142)
H17: at (-1.594, 3.732, 4.064); force (-0.0016, 0.0048, -0.0071)
H18: at (-0.593, 1.370, 6.230); force (0.0062, 0.0122, -0.0322)
H19: at (2.971, 4.448, 4.911); force (0.0088, 0.0076, 0.0123)
H20: at (3.712, 1.323, 3.916); force (0.0197, -0.0211, 0.0090)
H21: at (2.611, 3.553, 1.751); force (0.0036, -0.0043, 0.0158)
H22: at (-4.356, -1.210, -1.000); force (-0.0222, -0.0025, 0.0110)
H23: at (-1.407, -2.639, -1.661); force (-0.0199, 0.0214, -0.0119)
H24: at (-4.526, 1.020, -4.882); force (-0.0181, 0.0023, -0.0095)
H25: at (-1.081, 1.795, -7.464); force (-0.0021, 0.0176, -0.0340)
H26: at (3.090, -0.126, -8.532); force (-0.0103, 0.0007, -0.0330)
H27: at (1.795, 0.825, -1.361); force (0.0426, -0.0301, -0.0463)

## FC/C=C\C=C/Oc1ccccc1

Energy above the relaxed shape: 0.0323 hartree

F1: at (-2.385, -2.990, -10.228); force (0.0045, 0.0076, 0.0040)
C2: at (-1.183, -1.004, -8.946); force (0.0044, -0.0019, -0.0152)
C3: at (0.529, -2.018, -7.007); force (0.0149, -0.0157, 0.0294)
C4: at (0.615, -1.385, -4.525); force (-0.0122, -0.0014, -0.0170)
C5: at (-1.058, 0.387, -3.376); force (-0.0154, 0.0352, 0.0033)
C6: at (-0.827, 1.264, -1.029); force (-0.0228, 0.0244, 0.0659)
O7: at (1.026, 0.513, 0.593); force (0.0328, -0.0133, -0.0364)
C8: at (0.807, 0.554, 3.101); force (-0.0352, -0.0067, 0.0138)
C9: at (-1.535, 0.184, 4.256); force (-0.0165, 0.0042, -0.0287)
C10: at (-1.720, 0.270, 6.827); force (-0.0436, -0.0114, 0.0340)
C11: at (0.376, 0.547, 8.365); force (0.0247, 0.0033, -0.0627)
C12: at (2.763, 0.815, 7.236); force (-0.0213, -0.0032, -0.0076)
C13: at (2.889, 0.784, 4.590); force (0.0779, 0.0168, 0.0005)
H14: at (-2.595, 0.283, -8.299); force (-0.0129, 0.0021, 0.0126)
H15: at (-0.131, 0.110, -10.310); force (0.0048, -0.0047, -0.0083)
H16: at (1.833, -3.523, -7.532); force (-0.0039, 0.0055, -0.0082)
H17: at (1.881, -2.238, -3.180); force (0.0075, -0.0059, -0.0056)
H18: at (-2.482, 1.511, -4.358); force (0.0027, -0.0128, -0.0062)
H19: at (-2.096, 2.625, 0.144); force (0.0137, -0.0203, -0.0402)
H20: at (-3.228, -0.097, 3.053); force (0.0137, 0.0009, 0.0117)
H21: at (-3.670, -0.021, 7.734); force (0.0335, 0.0059, -0.0150)
H22: at (0.236, 0.546, 10.256); force (-0.0078, 0.0004, 0.0655)
H23: at (4.444, 1.066, 8.380); force (-0.0019, -0.0012, -0.0037)
H24: at (4.872, 1.090, 3.682); force (-0.0416, -0.0076, 0.0138)

## C=C[C@@H](N=C=O)C(F)F

Energy above the relaxed shape: 0.0372 hartree

C1: at (-0.083, -0.737, -4.177); force (0.0117, -0.0507, 0.0633)
C2: at (-0.864, 0.730, -2.282); force (-0.0124, 0.0364, 0.0010)
C3: at (-0.740, 0.196, 0.654); force (0.0169, -0.0365, -0.0967)
N4: at (0.270, -2.349, 0.980); force (0.0003, 0.0099, 0.0193)
C5: at (0.479, -3.517, 2.985); force (-0.0222, 0.0839, -0.1152)
O6: at (0.549, -4.945, 4.507); force (0.0135, -0.0849, 0.1030)
C7: at (0.926, 2.066, 1.718); force (0.0045, 0.0590, 0.0206)
F8: at (0.815, 1.804, 4.191); force (0.0018, -0.0068, 0.0494)
F9: at (-0.155, 4.511, 1.351); force (0.0204, -0.0294, -0.0092)
H10: at (-0.066, -0.366, -6.128); force (-0.0032, 0.0086, -0.0168)
H11: at (0.582, -2.668, -3.420); force (-0.0065, 0.0287, -0.0238)
H12: at (-1.621, 2.677, -2.696); force (0.0084, -0.0224, 0.0058)
H13: at (-2.582, 0.479, 1.312); force (-0.0274, -0.0004, 0.0189)
H14: at (2.949, 2.022, 1.326); force (-0.0059, 0.0045, -0.0197)

## CC(=O)C/C=C/C(N)=O

Energy above the relaxed shape: 0.1447 hartree

C1: at (5.055, -1.430, 0.219); force (-0.0007, 0.0004, 0.0003)
C2: at (3.705, 0.007, 2.272); force (0.0036, 0.0009, -0.0014)
O3: at (4.741, 1.634, 3.499); force (-0.0018, -0.0012, -0.0003)
C4: at (0.953, -0.677, 2.766); force (-0.0047, 0.0033, 0.0004)
C5: at (-0.589, -0.808, 0.406); force (0.0046, -0.0103, -0.0070)
C6: at (-2.434, 0.809, -0.171); force (0.0254, 0.0454, 0.0969)
C7: at (-3.966, 1.031, -2.135); force (0.0988, -0.2634, -0.1972)
N8: at (-5.660, 2.299, -2.978); force (-0.1027, 0.1272, 0.0136)
O9: at (-3.397, -1.135, -4.116); force (-0.0202, 0.0848, 0.0805)
H10: at (7.067, -1.052, 0.324); force (0.0003, 0.0001, 0.0000)
H11: at (4.692, -3.450, 0.379); force (-0.0001, -0.0004, 0.0000)
H12: at (4.338, -0.827, -1.617); force (-0.0002, 0.0000, 0.0000)
H13: at (0.962, -2.534, 3.676); force (-0.0002, -0.0005, -0.0006)
H14: at (0.197, 0.695, 4.097); force (0.0002, 0.0000, 0.0000)
H15: at (-0.186, -2.284, -0.957); force (-0.0013, 0.0010, -0.0007)
H16: at (-2.940, 2.330, 1.102); force (0.0127, 0.0032, 0.0229)
H17: at (-6.667, 2.218, -4.580); force (0.0100, -0.0134, -0.0027)
H18: at (-5.998, 3.679, -1.730); force (-0.0237, 0.0229, -0.0049)

## CC(=O)C/C=N\OC(=O)CB(O)O

Energy above the relaxed shape: 0.3024 hartree

C1: at (-0.391, -2.856, -8.400); force (0.0300, -0.0619, 0.0174)
C2: at (-1.961, -2.818, -5.793); force (0.5945, 0.1939, -0.0970)
O3: at (-3.791, -3.312, -5.913); force (-0.6069, -0.1747, 0.0103)
C4: at (-0.393, -1.490, -4.001); force (-0.0690, -0.1195, 0.1509)
C5: at (-2.332, -1.225, -1.609); force (0.1379, 0.0744, 0.1004)
N6: at (-1.516, -0.180, 0.892); force (-0.0328, -0.0558, -0.1354)
O7: at (1.189, 0.460, 0.778); force (-0.1067, -0.0270, -0.0248)
C8: at (1.682, 1.589, 2.952); force (0.2496, -0.0401, -0.1813)
O9: at (4.110, 1.879, 2.550); force (-0.0527, 0.0327, 0.0819)
C10: at (0.127, 1.910, 4.787); force (-0.0770, 0.0136, 0.1617)
B11: at (1.224, 3.069, 7.293); force (0.0068, 0.0162, 0.0381)
O12: at (-0.161, 3.391, 9.486); force (0.0505, 0.0053, -0.0096)
O13: at (3.591, 3.803, 7.673); force (0.0600, -0.0225, -0.0863)
H14: at (1.444, -4.093, -7.842); force (-0.0377, 0.0283, -0.0259)
H15: at (0.154, -1.083, -9.241); force (0.0034, 0.0085, 0.0065)
H16: at (-1.665, -3.867, -9.719); force (0.0150, 0.0016, 0.0036)
H17: at (0.526, 0.061, -4.276); force (0.0466, 0.0980, -0.0338)
H18: at (1.114, -2.899, -3.324); force (-0.0192, 0.0180, -0.0074)
H19: at (-4.159, -1.822, -1.523); force (-0.0479, -0.0155, -0.0043)
H20: at (-1.453, 2.872, 4.208); force (-0.0407, 0.0297, -0.0168)
H21: at (-0.789, 0.181, 5.423); force (0.0037, -0.0105, -0.0069)
H22: at (-1.788, 3.074, 9.104); force (-0.0748, -0.0130, -0.0040)
H23: at (4.591, 3.296, 5.888); force (-0.0325, 0.0203, 0.0626)

## C=C[C@@H](OC/C=C/C#CC)C(C)=O

Energy above the relaxed shape: 0.0465 hartree

C1: at (-4.125, 3.942, -0.510); force (0.0007, -0.0002, -0.0001)
C2: at (-1.658, 4.322, -0.825); force (-0.0007, -0.0003, 0.0000)
C3: at (0.119, 2.389, -1.893); force (-0.0013, -0.0004, -0.0022)
O4: at (-1.199, 0.137, -2.431); force (-0.0112, 0.0175, -0.0157)
C5: at (0.406, -1.993, -2.538); force (-0.0230, 0.0298, -0.0248)
C6: at (0.760, -2.750, 0.004); force (0.1426, -0.1484, -0.0591)
C7: at (-0.017, -2.245, 2.166); force (-0.0622, 0.0538, 0.0913)
C8: at (0.576, -3.272, 4.584); force (0.0040, -0.0041, -0.0040)
C9: at (1.034, -4.102, 6.662); force (-0.0006, 0.0010, -0.0027)
C10: at (1.596, -5.117, 9.163); force (0.0000, 0.0004, 0.0003)
C11: at (1.324, 3.526, -4.274); force (0.0001, 0.0002, 0.0006)
C12: at (0.075, 2.941, -6.755); force (-0.0004, -0.0002, -0.0002)
O13: at (3.149, 4.888, -4.077); force (0.0003, 0.0002, 0.0000)
H14: at (-5.311, 5.412, 0.262); force (0.0000, 0.0000, 0.0000)
H15: at (-4.986, 2.158, -1.001); force (0.0002, 0.0002, 0.0001)
H16: at (-0.788, 6.109, -0.342); force (0.0000, 0.0001, 0.0001)
H17: at (1.652, 2.052, -0.546); force (0.0003, 0.0001, 0.0002)
H18: at (2.160, -1.537, -3.549); force (0.0016, -0.0024, 0.0051)
H19: at (-0.583, -3.411, -3.661); force (0.0009, -0.0020, 0.0021)
H20: at (2.409, -4.570, 0.053); force (-0.0443, 0.0488, -0.0038)
H21: at (-1.396, -0.734, 2.099); force (-0.0070, 0.0057, 0.0133)
H22: at (3.537, -4.694, 9.700); force (-0.0001, 0.0000, -0.0002)
H23: at (0.345, -4.300, 10.575); force (0.0000, -0.0001, 0.0000)
H24: at (1.355, -7.160, 9.191); force (0.0000, 0.0000, -0.0002)
H25: at (0.392, 0.966, -7.248); force (-0.0001, 0.0002, -0.0001)
H26: at (0.857, 4.153, -8.213); force (0.0002, 0.0000, 0.0000)
H27: at (-1.961, 3.197, -6.598); force (0.0001, -0.0001, 0.0000)

## C[S@@](=O)CC(=O)O/N=C/C(F)(F)F

Energy above the relaxed shape: 0.1306 hartree

C1: at (4.400, -0.012, -4.177); force (0.0933, 0.0349, 0.0829)
S2: at (3.550, 1.105, -0.707); force (0.0669, -0.0621, -0.0440)
O3: at (1.463, 2.707, -1.228); force (-0.0613, 0.0387, 0.0036)
C4: at (2.589, -2.145, 0.281); force (-0.0885, 0.0716, -0.1382)
C5: at (-0.094, -2.607, -1.504); force (0.0819, -0.0749, -0.0719)
O6: at (0.129, -3.933, -3.617); force (-0.0272, 0.0780, 0.1155)
O7: at (-2.284, -1.755, -0.616); force (-0.0267, -0.0064, -0.0443)
N8: at (-2.131, -0.489, 1.560); force (0.0695, -0.0066, 0.0588)
C9: at (-3.813, 1.033, 2.089); force (-0.1014, -0.0141, -0.0823)
C10: at (-4.279, 2.313, 4.540); force (-0.0466, -0.0460, -0.0462)
F11: at (-6.506, 1.357, 5.491); force (0.0165, 0.0075, -0.0016)
F12: at (-4.624, 4.649, 4.056); force (-0.0074, 0.0556, 0.0039)
F13: at (-2.519, 1.927, 6.059); force (0.0510, -0.0040, 0.0590)
H14: at (6.074, -1.216, -4.055); force (-0.0062, -0.0133, 0.0061)
H15: at (3.007, -0.856, -5.121); force (-0.0613, -0.0231, -0.0357)
H16: at (5.389, 1.639, -4.838); force (-0.0172, 0.0146, -0.0135)
H17: at (1.942, -2.051, 1.953); force (-0.0315, -0.0028, 0.1292)
H18: at (3.697, -3.456, -0.437); force (0.0592, -0.0602, -0.0216)
H19: at (-5.530, 1.038, 0.561); force (0.0369, 0.0126, 0.0401)

## C#CC[C@@H](O)/C=C\CF

Energy above the relaxed shape: 0.0092 hartree

C1: at (-0.319, 4.705, 2.199); force (0.0001, 0.0014, -0.0007)
C2: at (-0.204, 2.522, 2.834); force (0.0001, -0.0019, 0.0004)
C3: at (-0.029, -0.143, 3.525); force (-0.0005, 0.0004, 0.0001)
C4: at (0.713, -1.787, 1.268); force (0.0001, -0.0008, 0.0005)
O5: at (1.099, -4.244, 2.287); force (0.0000, 0.0003, -0.0005)
C6: at (-1.312, -1.841, -0.707); force (0.0016, 0.0000, 0.0008)
C7: at (-1.337, -0.575, -2.887); force (0.0019, -0.0001, -0.0095)
C8: at (0.632, 1.221, -3.788); force (0.0063, -0.0100, -0.0349)
F9: at (1.291, 0.607, -6.539); force (-0.0139, 0.0130, 0.0581)
H10: at (-0.430, 6.638, 1.676); force (0.0000, 0.0001, 0.0002)
H11: at (-1.833, -0.809, 4.269); force (0.0003, 0.0002, 0.0000)
H12: at (1.384, -0.402, 5.001); force (0.0000, -0.0001, -0.0001)
H13: at (2.481, -1.058, 0.493); force (0.0003, 0.0002, -0.0002)
H14: at (1.493, -5.367, 0.919); force (0.0000, 0.0002, 0.0002)
H15: at (-2.912, -3.029, -0.225); force (-0.0003, 0.0006, -0.0002)
H16: at (-2.944, -0.786, -4.139); force (0.0002, 0.0003, 0.0007)
H17: at (2.364, 1.135, -2.689); force (0.0020, -0.0016, -0.0069)
H18: at (-0.078, 3.156, -3.749); force (0.0020, -0.0022, -0.0077)